Computed reaction enthalpies from bond strengths (gas phase, 298.15 K, bond dissociation enthalpies in kJ/mol, machine-learned potential, ±2 kJ/mol)

OCC1CCC(S)C1 + Cl (hydrogen chloride) → OCC1CCC(S)(Cl)C1 + [H][H] (hydrogen); broken C-H in OCC1CCC(S)C1 383, Cl-H in Cl (hydrogen chloride) 431; formed C-Cl in OCC1CCC(S)(Cl)C1 324, H-H in [H][H] (hydrogen) 435; ΔH 814 - 759 = 55 kJ/mol

OCCC1CCC(S)C1 + Cl (hydrogen chloride) → OCC(Cl)C1CCC(S)C1 + [H][H] (hydrogen); broken C-H in OCCC1CCC(S)C1 415, Cl-H in Cl (hydrogen chloride) 431; formed C-Cl in OCC(Cl)C1CCC(S)C1 363, H-H in [H][H] (hydrogen) 435; ΔH 846 - 798 = 48 kJ/mol

OCCC1CCCC1 ((2-hydroxyethyl)cyclopentane) + BrBr (bromine) → OCCC1CCC(Br)C1 + Br (hydrogen bromide); broken C-H in OCCC1CCCC1 ((2-hydroxyethyl)cyclopentane) 402, Br-Br in BrBr (bromine) 192; formed C-Br in OCCC1CCC(Br)C1 289, H-Br in Br (hydrogen bromide) 365; ΔH 594 - 654 = -60 kJ/mol